# Acidities (calculated, isolated molecules, 298.15 K, from a machine-learned potential, ±0.02 eV)

## N#CCOC(=O)CO

ion formed,atom,deprotonation enthalpy (eV)
N#CCOC(=O)C[O-],O,15.412
N#CCOC(=O)[CH-]O,C,15.470
N#C[CH-]OC(=O)CO,C,15.529

## N#CCOC(=O)COS(=O)(=O)O

ion formed,atom,deprotonation enthalpy (eV)
N#CCOC(=O)COS(=O)(=O)[O-],O,13.206
N#C[CH-]OC(=O)COS(=O)(=O)O,C,14.894

## N#CCOC(=O)C[N+](=O)[O-]

ion formed,atom,deprotonation enthalpy (eV)
N#CCOC(=O)[CH-][N+](=O)[O-],C,14.102
N#C[CH-]OC(=O)C[N+](=O)[O-],C,15.317

## N#Cc1ccc(CC(=O)OCC(F)F)cc1

ion formed,atom,deprotonation enthalpy (eV)
N#Cc1ccc([CH-]C(=O)OCC(F)F)cc1,C,14.341

## NC(=O)CC(=O)OCC(=O)O

ion formed,atom,deprotonation enthalpy (eV)
NC(=O)CC(=O)OCC(=O)[O-],O,13.934
[NH-]C(=O)CC(=O)OCC(=O)O,N,14.500
NC(=O)[CH-]C(=O)OCC(=O)O,C,14.732
NC(=O)CC(=O)O[CH-]C(=O)O,C,15.438

## NC(=O)CC(=O)OCC1CC1

ion formed,atom,deprotonation enthalpy (eV)
NC(=O)[CH-]C(=O)OCC1CC1,C,14.927
[NH-]C(=O)CC(=O)OCC1CC1,N,15.423